Calculated conformers (isolated molecules, atoms numbered as in the SMILES, hydrogens last, machine-learned potential, ±0.4 kJ/mol)

**C=CC1CC[C@@H]2N[C@H]2CC1**

conformer: shape, energy above the lowest (kJ/mol)
1: C1-C2-C3-C4 116°, 0.00
2: C1-C2-C3-C4 -118°, 1.32
3: C1-C2-C3-C4 -150°, 7.05
4: C1-C2-C3-C4 100°, 10.57

**C=C[C@@H]1CC[C@@H]2N[C@@H]2CC1**

1: C1-C2-C3-C4 -118°, 0.00
2: C1-C2-C3-C4 9°, 2.18
3: C1-C2-C3-C4 4°, 8.95
4: C1-C2-C3-C4 -115°, 9.05
5: C1-C2-C3-C4 -118°, 10.43

**C=C[C@H]1CC[C@@H]2N[C@@H]2CC1**

1: C1-C2-C3-C4 117°, 0.00
2: C1-C2-C3-C4 -7°, 1.75
3: C1-C2-C3-C4 117°, 6.29
4: C1-C2-C3-C4 -8°, 8.17
5: C1-C2-C3-C4 -3°, 9.79

**O=C(Oc1nnc[nH]1)c1cccnc1CCO**

1: O1-C2-O3-C4 -1°; C2-O3-C4-N5 -179°; O1-C2-C9-C10 168°; N13-C14-C15-C16 10°; C14-C15-C16-O17 -68°; hydrogen bond N8-H···O1 2.06 Å; hydrogen bond O17-H···N13 2.11 Å, 0.00
2: O1-C2-O3-C4 16°; C2-O3-C4-N5 161°; O1-C2-C9-C10 28°; N13-C14-C15-C16 90°; C14-C15-C16-O17 161°; hydrogen bond N8-H···O1 2.15 Å; hydrogen bond O17-H···N5 2.22 Å, 2.74
3: O1-C2-O3-C4 3°; C2-O3-C4-N5 175°; O1-C2-C9-C10 21°; N13-C14-C15-C16 -16°; C14-C15-C16-O17 70°; hydrogen bond N8-H···O1 2.06 Å; hydrogen bond O17-H···N13 2.10 Å, 4.75
4: O1-C2-O3-C4 1°; C2-O3-C4-N5 -176°; O1-C2-C9-C10 141°; N13-C14-C15-C16 94°; C14-C15-C16-O17 65°; hydrogen bond N8-H···O1 2.05 Å, 5.55

**C[Si](C)(C)/C=C/C(=O)CCC(=O)O**

1: C1-Si2-C5-C6 1°; C5-C6-C7-O8 -180°; C6-C7-C9-C10 180°; C7-C9-C10-C11 179°; C9-C10-C11-O12 -1°, 0.00
2: C1-Si2-C5-C6 62°; C5-C6-C7-O8 179°; C6-C7-C9-C10 174°; C7-C9-C10-C11 -68°; C9-C10-C11-O12 -17°, 2.51
3: C1-Si2-C5-C6 122°; C5-C6-C7-O8 -177°; C6-C7-C9-C10 173°; C7-C9-C10-C11 79°; C9-C10-C11-O12 108°; hydrogen bond O13-H···O8 1.82 Å, 4.92
4: C1-Si2-C5-C6 -57°; C5-C6-C7-O8 0°; C6-C7-C9-C10 179°; C7-C9-C10-C11 179°; C9-C10-C11-O12 -1°, 6.79

**C[Si](C)(C)/C=C\C(=O)CCC(=O)O**

1: C1-Si2-C5-C6 175°; C5-C6-C7-O8 7°; C6-C7-C9-C10 175°; C7-C9-C10-C11 -67°; C9-C10-C11-O12 -19°, 0.00
2: C1-Si2-C5-C6 -178°; C5-C6-C7-O8 -4°; C6-C7-C9-C10 -176°; C7-C9-C10-C11 67°; C9-C10-C11-O12 17°, 0.03
3: C1-Si2-C5-C6 57°; C5-C6-C7-O8 11°; C6-C7-C9-C10 171°; C7-C9-C10-C11 -66°; C9-C10-C11-O12 -14°, 0.08
4: C1-Si2-C5-C6 -178°; C5-C6-C7-O8 -2°; C6-C7-C9-C10 180°; C7-C9-C10-C11 178°; C9-C10-C11-O12 -3°, 3.41
5: C1-Si2-C5-C6 -59°; C5-C6-C7-O8 -7°; C6-C7-C9-C10 -177°; C7-C9-C10-C11 60°; C9-C10-C11-O12 -154°, 5.82